# Electron affinities of radicals, calculated (isolated molecules, 298.15 K, ±3 kJ/mol)

radical	anion	electron affinity (kJ/mol)
CC(C)c1ccc2cccc(C[NH])c2c1	CC(C)c1ccc2cccc(C[NH-])c2c1	108